Calculated reaction energies (isolated molecules, 298.15 K, from a machine-learned potential, ±0.7 kcal/mol)

reaction	type	ΔH (kcal/mol)
CC(=O)CCC(O)(O)NC(C)=O + CO (methanol) = COC(C)(O)CCC(O)(O)NC(C)=O	addition of methanol to the carbonyl group	-6.8
CC(=O)NC(C)(O)O + ClCl (chlorine) = CC(=O)NC(O)(O)CCl + Cl (hydrogen chloride)	chlorination of a saturated carbon	-26.9